Heats of reaction, computed (gas phase, 298.15 K, machine-learned potential, ±0.4 kcal/mol)

reaction: type | ΔH (kcal/mol)
- CCC#N + CO (methanol) -> N#CCCO + C (methane): reverse of the exchange of groups with methane | -5.6
- NC(=O)CCO -> N#CCCO + O (water): reverse of the addition of water to the C≡N bond | 19.5